**Geometry, calculated (isolated molecules, Å, at the energy minimum)**

O=[N+]([O-])[C@H]1CNCCC[C@@H](/C=N/O)C1, C8H15N3O3:

29
O=[N+]([O-])[C@H]1CNCCC[C@@H](/C=N/O)C1 C8H15N3O3
C -0.0317 1.5459 0.7066
H 0.5662 2.4259 0.4615
N -0.3458 0.3127 -2.0928
H -0.3297 1.6677 1.7491
H 0.9014 -1.8884 -1.1338
H 0.6373 -1.7377 1.2926
C -1.2945 1.5305 -0.1471
H -1.8645 2.4343 0.0767
C -0.9431 -0.9645 -1.7323
H -1.9558 -0.8542 -1.3386
H 1.3985 0.3383 -0.3412
C -1.0922 1.4899 -1.6527
C 0.8672 0.3087 0.6122
O 3.0651 0.9956 3.4276
H -0.2032 0.3581 -3.0894
H 3.0135 1.7452 4.0240
O -1.8013 -3.0768 0.0074
C 1.9197 0.3065 1.6815
N -0.6828 -3.0419 -0.4864
H -0.5254 2.3682 -1.9669
O -0.0364 -4.0201 -0.8303
H -1.0106 -1.6087 -2.6109
H -0.8826 -0.8919 1.1353
H -2.0799 1.5474 -2.1304
N 1.9914 1.2301 2.5526
C 0.0920 -1.0273 0.6672
H -1.9390 0.7027 0.1560
C -0.0741 -1.6856 -0.6985
H 2.6403 -0.5104 1.7011

Rotational constants (GHz): 0.860, 0.441, 0.326

OCC[P@H]c1ccncc1, C7H10NOP:

20
OCC[P@H]c1ccncc1 C7H10NOP
C 0.5081 1.6473 -0.8723
H 1.3786 3.4864 -0.1837
H -2.1391 0.2220 0.6570
C -1.3526 0.9255 0.4218
N -0.2250 2.9725 0.9946
H 0.9614 -0.9298 0.9127
H 1.6982 -1.3720 -1.4120
H 1.6760 -2.5422 0.7378
C 0.8224 -1.9162 0.4618
H -1.6734 -1.3789 -1.0568
C 0.6037 2.7465 -0.0287
C -1.1866 2.0685 1.1959
C -0.4870 0.6952 -0.6464
O -0.3902 -2.5052 0.9103
C 0.7601 -1.7926 -1.0455
H -1.8543 2.2637 2.0255
P -0.6112 -0.7584 -1.7432
H 1.2013 1.5406 -1.6969
H 0.6580 -2.7822 -1.4954
H -0.3484 -2.5908 1.8636

Rotational constants (GHz): 1.952, 0.763, 0.680

C[Si](C)(C)[C@H]1CC[C@]23C[C@H]2C[C@@H]13, C11H20Si:

32
C[Si](C)(C)[C@H]1CC[C@]23C[C@H]2C[C@@H]13 C11H20Si
H 0.4194 -2.5488 2.2496
H -1.0265 1.1458 -2.9949
Si -1.2256 0.9721 -0.5543
H -0.9702 -1.8969 -0.3818
H 3.8376 -1.0436 0.8917
H -0.4541 -0.4364 -2.4721
H 0.1527 2.9642 -0.0243
H 1.7633 -0.6074 -1.3538
H 0.5740 0.9863 -2.2821
C 2.1025 -1.2783 -0.5745
H -1.3810 3.0199 0.8419
H 2.4435 -2.2442 -0.9264
C 0.8987 -0.0631 1.2516
H -3.5144 1.2821 -1.4704
H -1.1878 0.2430 1.7013
C -0.4532 0.6258 -2.2244
H -1.7231 -1.9793 1.2017
H -3.5745 0.8897 0.2481
H 2.6489 1.2615 1.6362
H -3.2738 -0.3800 -0.9364
C -3.0668 0.6632 -0.6911
C 2.2225 0.6682 0.8322
C 0.4506 -2.4058 1.1679
H 0.5592 -3.3743 0.6839
H -1.3210 3.4335 -0.8710
C 1.4551 -1.3650 0.7750
H 2.1876 1.2682 -0.0778
C -0.8288 -1.6511 0.6736
C -0.5904 -0.1001 0.8480
C -0.9164 2.7628 -0.1113
H 0.9424 -0.0921 2.3441
C 2.8495 -0.7202 0.5996

Rotational constants (GHz): 1.302, 0.627, 0.549

O=C(Nc1ccccc1)[C@]12CCO[C@@H]1CCCSCS2, C15H19NO2S2:

39
O=C(Nc1ccccc1)[C@]12CCO[C@@H]1CCCSCS2 C15H19NO2S2
H -4.2854 -0.7143 -1.2735
H 1.4243 3.0621 -0.2914
H -1.4103 3.1919 -1.1869
H -3.7148 0.4066 1.1688
O 0.2938 2.1098 1.1136
H -2.5642 0.7164 3.2686
C -0.9500 1.4050 0.9941
C 2.1196 -0.9100 -0.7582
C 2.1108 -1.8486 -1.7905
C 0.3841 3.0339 0.0261
H 5.2006 -3.1905 -1.3170
H -0.0815 2.4103 -2.0377
C 4.3446 -1.6149 -0.1315
H -1.7711 2.0849 1.2564
H 3.2138 -3.3850 -2.7793
C -2.2235 -0.1150 2.6456
H 1.1856 0.5924 0.2992
C -0.8981 0.2463 1.9832
C 3.2419 -0.7993 0.0683
H 1.2479 -1.9340 -2.4277
C 4.3429 -2.5532 -1.1589
C 3.2262 -2.6601 -1.9775
H -0.4745 -0.6363 1.5082
S -2.7621 1.0201 -1.1522
H 3.2424 -0.0700 0.8691
O -0.4763 -0.6193 -2.0698
H 5.2037 -1.5171 0.5169
H -0.2059 0.5545 2.7683
H -2.0372 -0.9525 3.3201
C -3.3565 -0.4806 1.6907
H -2.7046 -1.2567 -1.8892
N 1.0516 -0.0396 -0.4793
S -2.8269 -1.6487 0.4116
C -0.1550 0.0467 -1.1040
C -1.0655 1.1526 -0.5363
C -3.2109 -0.7250 -1.0895
C -0.5608 2.5195 -1.0676
H 0.0930 4.0277 0.3686
H -4.1918 -0.9098 2.2407

Rotational constants (GHz): 0.460, 0.206, 0.190